**Conformers of CCC=C=CC(C)C (calculated, gas phase, atoms numbered as in the SMILES, hydrogens last, ±0.4 kJ/mol)**

conformer: shape | relative energy (kJ/mol)
1: C1-C2-C3-C4 -1°; C4-C5-C6-C7 -125° | 0.00
2: C1-C2-C3-C4 -1°; C4-C5-C6-C7 3° | 0.35
3: C1-C2-C3-C4 -1°; C4-C5-C6-C7 121° | 1.18
4: C1-C2-C3-C4 -117°; C4-C5-C6-C7 -119° | 2.97
5: C1-C2-C3-C4 118°; C4-C5-C6-C7 -117° | 3.05